# Bond dissociation enthalpies, computed (isolated molecules, 298.15 K, ±2 kJ/mol)

## CC(=O)OCC(=O)OCF

{"bond": "C-C", "radicals_formed": "[CH3] + O=[C]OCC(=O)OCF", "bond_dissociation_enthalpy_kj_per_mol": 405}
{"bond": "C-O", "radicals_formed": "C[C]=O + [O]CC(=O)OCF", "bond_dissociation_enthalpy_kj_per_mol": 427}
{"bond": "C-O", "radicals_formed": "CC([O])=O + [CH2]C(=O)OCF", "bond_dissociation_enthalpy_kj_per_mol": 346}
{"bond": "C-C", "radicals_formed": "[CH2]OC(C)=O + O=[C]OCF", "bond_dissociation_enthalpy_kj_per_mol": 381}
{"bond": "C-O", "radicals_formed": "CC(=O)OC[C]=O + [O]CF", "bond_dissociation_enthalpy_kj_per_mol": 396}
{"bond": "C-O", "radicals_formed": "CC(=O)OCC([O])=O + [CH2]F", "bond_dissociation_enthalpy_kj_per_mol": 401}
{"bond": "C-F", "radicals_formed": "[CH2]OC(=O)COC(C)=O + [F]", "bond_dissociation_enthalpy_kj_per_mol": 482}
{"bond": "C-H", "radicals_formed": "[CH2]C(=O)OCC(=O)OCF + [H]", "bond_dissociation_enthalpy_kj_per_mol": 413}
{"bond": "C-H", "radicals_formed": "CC(=O)O[CH]C(=O)OCF + [H]", "bond_dissociation_enthalpy_kj_per_mol": 388}
{"bond": "C-H", "radicals_formed": "CC(=O)OCC(=O)O[CH]F + [H]", "bond_dissociation_enthalpy_kj_per_mol": 431}

## CC(=O)OCC(=O)OCN(C)C

{"bond": "C-C", "radicals_formed": "[CH3] + CN(C)COC(=O)CO[C]=O", "bond_dissociation_enthalpy_kj_per_mol": 402}
{"bond": "C-O", "radicals_formed": "C[C]=O + CN(C)COC(=O)C[O]", "bond_dissociation_enthalpy_kj_per_mol": 428}
{"bond": "C-O", "radicals_formed": "CC([O])=O + [CH2]C(=O)OCN(C)C", "bond_dissociation_enthalpy_kj_per_mol": 350}
{"bond": "C-C", "radicals_formed": "[CH2]OC(C)=O + CN(C)CO[C]=O", "bond_dissociation_enthalpy_kj_per_mol": 375}
{"bond": "C-O", "radicals_formed": "CC(=O)OC[C]=O + CN(C)C[O]", "bond_dissociation_enthalpy_kj_per_mol": 422}
{"bond": "C-O", "radicals_formed": "CC(=O)OCC([O])=O + [CH2]N(C)C", "bond_dissociation_enthalpy_kj_per_mol": 370}
{"bond": "C-N", "radicals_formed": "[CH2]OC(=O)COC(C)=O + C[N]C", "bond_dissociation_enthalpy_kj_per_mol": 355}
{"bond": "C-N", "radicals_formed": "C[N]COC(=O)COC(C)=O + [CH3]", "bond_dissociation_enthalpy_kj_per_mol": 347}
{"bond": "C-H", "radicals_formed": "[CH2]C(=O)OCC(=O)OCN(C)C + [H]", "bond_dissociation_enthalpy_kj_per_mol": 413}
{"bond": "C-H", "radicals_formed": "CC(=O)O[CH]C(=O)OCN(C)C + [H]", "bond_dissociation_enthalpy_kj_per_mol": 394}
{"bond": "C-H", "radicals_formed": "CC(=O)OCC(=O)O[CH]N(C)C + [H]", "bond_dissociation_enthalpy_kj_per_mol": 409}
{"bond": "C-H", "radicals_formed": "[CH2]N(C)COC(=O)COC(C)=O + [H]", "bond_dissociation_enthalpy_kj_per_mol": 393}

## CC(=O)OCC(=O)OCO

{"bond": "C-C", "radicals_formed": "[CH3] + O=[C]OCC(=O)OCO", "bond_dissociation_enthalpy_kj_per_mol": 402}
{"bond": "C-O", "radicals_formed": "C[C]=O + [O]CC(=O)OCO", "bond_dissociation_enthalpy_kj_per_mol": 425}
{"bond": "C-O", "radicals_formed": "CC([O])=O + [CH2]C(=O)OCO", "bond_dissociation_enthalpy_kj_per_mol": 345}
{"bond": "C-C", "radicals_formed": "[CH2]OC(C)=O + O=[C]OCO", "bond_dissociation_enthalpy_kj_per_mol": 383}
{"bond": "C-O", "radicals_formed": "CC(=O)OC[C]=O + [O]CO", "bond_dissociation_enthalpy_kj_per_mol": 414}
{"bond": "C-O", "radicals_formed": "CC(=O)OCC([O])=O + [CH2]O", "bond_dissociation_enthalpy_kj_per_mol": 396}
{"bond": "C-O", "radicals_formed": "[CH2]OC(=O)COC(C)=O + [OH]", "bond_dissociation_enthalpy_kj_per_mol": 422}
{"bond": "C-H", "radicals_formed": "[CH2]C(=O)OCC(=O)OCO + [H]", "bond_dissociation_enthalpy_kj_per_mol": 413}
{"bond": "C-H", "radicals_formed": "CC(=O)O[CH]C(=O)OCO + [H]", "bond_dissociation_enthalpy_kj_per_mol": 388}
{"bond": "C-H", "radicals_formed": "CC(=O)OCC(=O)O[CH]O + [H]", "bond_dissociation_enthalpy_kj_per_mol": 411}
{"bond": "O-H", "radicals_formed": "CC(=O)OCC(=O)OC[O] + [H]", "bond_dissociation_enthalpy_kj_per_mol": 451}